**Computed geometry and vibrations (gas phase, Å, at the energy minimum)**

O=S(=O)(C1CCCC1)[C@H]1C[C@@H]2Cc3[nH]nnc3C[C@H]21, C13H19N3O2S:

38
C13H19N3O2S
O 2.219 -1.937 -0.267
S 1.306 -0.842 -0.453
O 1.821 0.426 -0.899
C 0.034 -1.351 -1.589
C -0.639 -2.676 -1.176
C -0.709 -3.487 -2.472
C 0.594 -3.116 -3.173
C 0.678 -1.602 -2.977
C 0.439 -0.609 1.078
C 1.377 -0.015 2.175
C 0.798 1.373 1.836
C 0.395 2.477 2.797
C -0.645 3.234 2.025
N -1.147 4.465 2.268
N -2.064 4.820 1.349
N -2.165 3.831 0.508
C -1.310 2.840 0.883
C -1.130 1.524 0.179
C -0.420 0.675 1.219
H -0.667 -0.519 -1.621
H -1.610 -2.513 -0.711
H -0.001 -3.202 -0.464
H -0.816 -4.554 -2.287
H -1.560 -3.162 -3.074
H 0.616 -3.401 -4.223
H 1.432 -3.598 -2.669
H 0.083 -1.088 -3.731
H 1.692 -1.212 -3.041
H -0.042 -1.560 1.298
H 2.445 -0.169 2.043
H 1.070 -0.377 3.155
H 1.387 1.799 1.023
H 1.231 3.120 3.078
H -0.033 2.063 3.714
H -0.923 5.109 3.005
H -0.510 1.654 -0.710
H -2.097 1.123 -0.125
H -1.128 0.460 2.028

Frequencies (harmonic, cm-1): 29, 47, 59, 72, 79, 130, 148, 215, 223, 241, 256, 267, 288, 304, 319, 365, 381, 402, 463, 486, 521, 560, 567, 579, 629, 666, 684, 701, 722, 726, 749, 778, 808, 844, 887, 909, 924, 931, 935, 939, 947, 953, 988, 1014, 1035, 1045, 1054, 1071, 1076, 1098, 1110, 1129, 1148, 1152, 1162, 1171, 1194, 1200, 1206, 1231, 1233, 1241, 1256, 1263, 1265, 1274, 1290, 1292, 1304, 1311, 1327, 1332, 1347, 1356, 1359, 1360, 1372, 1380, 1400, 1420, 1488, 1491, 1492, 1497, 1498, 1499, 1518, 1520, 1610, 3012, 3027, 3042, 3048, 3054, 3058, 3065, 3069, 3076, 3090, 3093, 3098, 3104, 3108, 3112, 3116, 3125, 3140, 3667
Zero-point energy: 201.5 kcal/mol
Entropy at 298.15 K (vibrations below 60 cm^-1 counted as 60): 539.7 J/(mol K)
Rotational constants (GHz): 0.810, 0.195, 0.174

O=S(=O)(C1CCCC1)[C@H]1C[C@@H]2Cc3[nH]nnc3C[C@@H]21, C13H19N3O2S:

38
C13H19N3O2S
O -1.564 -1.385 1.902
S -1.213 -0.072 1.433
O -2.117 1.021 1.679
C 0.383 0.369 2.084
C 1.454 -0.705 1.796
C 2.189 -0.874 3.128
C 1.074 -0.708 4.155
C 0.287 0.491 3.625
C -0.934 -0.166 -0.311
C -2.219 -0.383 -1.135
C -1.850 0.830 -2.024
C -1.459 0.464 -3.465
C -0.091 -0.117 -3.470
N 0.465 -1.095 -4.215
N 1.752 -1.301 -3.872
N 2.034 -0.462 -2.913
C 0.927 0.283 -2.648
C 0.736 1.330 -1.610
C -0.674 1.174 -1.040
H 0.615 1.329 1.623
H 0.965 -1.646 1.540
H 2.107 -0.428 0.970
H 2.707 -1.828 3.196
H 2.929 -0.080 3.253
H 1.437 -0.552 5.169
H 0.437 -1.594 4.151
H -0.743 0.523 3.975
H 0.765 1.422 3.929
H -0.166 -0.920 -0.483
H -2.273 -1.344 -1.643
H -3.126 -0.228 -0.555
H -2.621 1.597 -2.048
H -2.198 -0.221 -3.883
H -1.468 1.363 -4.086
H 0.059 -1.659 -4.940
H 1.481 1.229 -0.820
H 0.855 2.326 -2.041
H -0.943 2.020 -0.408

Frequencies (harmonic, cm-1): 12, 35, 52, 62, 70, 95, 161, 169, 220, 235, 245, 264, 282, 295, 330, 369, 388, 408, 482, 510, 533, 566, 571, 600, 622, 650, 674, 713, 719, 722, 772, 806, 822, 843, 880, 886, 913, 924, 932, 933, 952, 954, 991, 1020, 1029, 1036, 1039, 1054, 1055, 1066, 1094, 1107, 1140, 1148, 1168, 1178, 1192, 1200, 1202, 1211, 1239, 1249, 1258, 1264, 1270, 1279, 1289, 1296, 1305, 1307, 1327, 1329, 1340, 1352, 1356, 1361, 1362, 1375, 1389, 1402, 1479, 1484, 1490, 1491, 1497, 1498, 1518, 1539, 1641, 3032, 3036, 3042, 3056, 3058, 3063, 3074, 3078, 3079, 3086, 3087, 3097, 3099, 3109, 3112, 3117, 3124, 3138, 3665
Zero-point energy: 201.2 kcal/mol
Entropy at 298.15 K (vibrations below 60 cm^-1 counted as 60): 545.3 J/(mol K)
Rotational constants (GHz): 0.654, 0.237, 0.197

O=S(=O)(C1CCCC1)[C@H]1CCCSC1, C10H18O2S2:

32
C10H18O2S2
O -1.195 -0.790 -1.297
S -0.850 -0.736 0.099
O -1.460 -1.664 1.012
C -1.194 0.910 0.707
C -0.967 2.036 -0.331
C -2.347 2.670 -0.543
C -3.065 2.430 0.781
C -2.684 0.988 1.106
C 0.926 -0.956 0.256
C 1.233 -2.393 -0.170
C 2.706 -2.744 0.016
C 3.624 -1.849 -0.802
S 3.486 -0.114 -0.323
C 1.704 0.069 -0.558
H -0.558 1.029 1.585
H -0.551 1.656 -1.261
H -0.270 2.767 0.080
H -2.871 2.139 -1.339
H -2.282 3.719 -0.824
H -2.677 3.105 1.547
H -4.142 2.572 0.720
H -2.841 0.700 2.141
H -3.267 0.309 0.482
H 1.134 -0.828 1.321
H 0.956 -2.508 -1.221
H 0.611 -3.075 0.407
H 2.859 -3.782 -0.284
H 2.976 -2.665 1.071
H 4.670 -2.112 -0.651
H 3.403 -1.942 -1.867
H 1.480 1.087 -0.245
H 1.453 -0.028 -1.615

Frequencies (harmonic, cm-1): 32, 54, 57, 100, 108, 184, 201, 228, 236, 250, 278, 300, 323, 353, 392, 436, 473, 510, 550, 608, 614, 690, 718, 754, 798, 841, 848, 850, 878, 885, 920, 930, 940, 957, 961, 973, 1035, 1056, 1067, 1082, 1096, 1108, 1123, 1146, 1170, 1194, 1201, 1226, 1241, 1258, 1271, 1291, 1299, 1300, 1302, 1325, 1330, 1349, 1354, 1355, 1358, 1369, 1386, 1392, 1470, 1473, 1487, 1489, 1493, 1499, 1505, 1517, 3036, 3039, 3039, 3041, 3052, 3055, 3057, 3060, 3062, 3073, 3085, 3109, 3109, 3111, 3115, 3122, 3132, 3136
Zero-point energy: 173.4 kcal/mol
Entropy at 298.15 K (vibrations below 60 cm^-1 counted as 60): 495.6 J/(mol K)
Rotational constants (GHz): 1.132, 0.329, 0.281

O=S(=O)(C1CCCC1)N(c1cccnc1)C(F)(F)F, C11H13F3N2O2S:

32
C11H13F3N2O2S
O -2.397 -1.230 -0.345
S -1.085 -0.775 -0.029
O -0.587 -0.848 1.305
C 0.075 -1.542 -1.126
C 1.493 -0.954 -0.979
C 2.407 -2.178 -0.868
C 1.552 -3.179 -0.097
C 0.182 -3.044 -0.760
N -0.964 0.865 -0.437
C -0.668 1.796 0.617
C -1.576 2.057 1.634
C -1.209 2.975 2.606
C 0.038 3.584 2.513
N 0.915 3.338 1.536
C 0.556 2.453 0.607
C -1.759 1.370 -1.499
F -1.787 0.512 -2.513
F -1.242 2.516 -1.938
F -3.021 1.625 -1.147
H -0.343 -1.397 -2.119
H 1.741 -0.296 -1.809
H 1.558 -0.373 -0.058
H 2.632 -2.571 -1.861
H 3.350 -1.944 -0.378
H 1.485 -2.878 0.950
H 1.934 -4.197 -0.137
H -0.642 -3.386 -0.136
H 0.151 -3.620 -1.685
H -2.530 1.550 1.659
H -1.873 3.215 3.423
H 0.351 4.302 3.259
H 1.263 2.254 -0.187

Frequencies (harmonic, cm-1): 24, 43, 44, 56, 60, 82, 94, 144, 164, 236, 241, 262, 291, 294, 312, 338, 349, 392, 412, 489, 512, 527, 544, 563, 608, 616, 636, 650, 693, 719, 733, 760, 821, 842, 886, 925, 930, 934, 944, 946, 955, 970, 1008, 1016, 1038, 1046, 1053, 1062, 1102, 1135, 1157, 1186, 1200, 1210, 1216, 1239, 1240, 1263, 1264, 1267, 1295, 1306, 1315, 1331, 1356, 1357, 1358, 1365, 1420, 1457, 1491, 1497, 1499, 1512, 1519, 1623, 1636, 3044, 3059, 3064, 3066, 3110, 3114, 3120, 3123, 3132, 3178, 3182, 3202, 3216
Zero-point energy: 152.5 kcal/mol
Entropy at 298.15 K (vibrations below 60 cm^-1 counted as 60): 558.7 J/(mol K)
Rotational constants (GHz): 0.513, 0.296, 0.243

O=S(=O)(C1CCCCC1)[C@]1(COC(F)F)CCS1, C11H18F2O3S2:

36
C11H18F2O3S2
O -1.274 -0.179 2.330
S -1.039 -0.391 0.928
O -2.125 -0.771 0.069
C -0.254 1.088 0.289
C -1.158 2.298 0.562
C -2.315 2.427 -0.424
C -1.809 2.419 -1.862
C -1.026 1.144 -2.154
C 0.142 0.977 -1.185
C 0.188 -1.726 0.860
C 1.509 -1.377 1.512
O 2.279 -0.591 0.583
C 3.399 -0.037 1.092
F 4.201 -0.965 1.660
F 3.108 0.852 2.074
C 0.284 -2.510 -0.461
C 0.042 -3.897 0.151
S -0.570 -3.161 1.719
H 0.638 1.174 0.910
H -0.517 3.180 0.473
H -1.514 2.264 1.591
H -2.854 3.352 -0.217
H -3.017 1.604 -0.281
H -2.644 2.512 -2.557
H -1.162 3.289 -2.022
H -1.694 0.287 -2.074
H -0.636 1.162 -3.173
H 0.673 0.043 -1.369
H 0.867 1.777 -1.363
H 1.344 -0.829 2.440
H 2.049 -2.297 1.729
H 3.936 0.471 0.298
H 1.234 -2.382 -0.977
H -0.535 -2.228 -1.117
H -0.700 -4.509 -0.351
H 0.950 -4.472 0.317

Frequencies (harmonic, cm-1): 17, 35, 55, 65, 75, 100, 114, 138, 151, 176, 203, 206, 228, 248, 272, 298, 317, 339, 360, 412, 442, 466, 488, 493, 523, 545, 561, 634, 676, 711, 722, 779, 791, 798, 825, 870, 876, 888, 894, 922, 943, 954, 985, 1002, 1037, 1053, 1057, 1064, 1087, 1118, 1125, 1128, 1142, 1155, 1171, 1180, 1208, 1226, 1229, 1256, 1276, 1292, 1298, 1312, 1324, 1325, 1339, 1357, 1361, 1383, 1387, 1394, 1397, 1404, 1407, 1425, 1481, 1486, 1490, 1494, 1499, 1503, 1511, 1516, 3011, 3023, 3028, 3048, 3050, 3066, 3077, 3080, 3085, 3090, 3092, 3096, 3102, 3105, 3127, 3138, 3155, 3160
Zero-point energy: 184.5 kcal/mol
Entropy at 298.15 K (vibrations below 60 cm^-1 counted as 60): 575.5 J/(mol K)
Rotational constants (GHz): 0.435, 0.300, 0.224

O=S(=O)(C1CCCCC1)[C@]12CCCO[C@H]1CCC2, C14H24O3S:

42
C14H24O3S
O 1.431 1.915 0.967
S 1.259 0.527 0.625
O 2.352 -0.382 0.849
C 0.867 0.502 -1.130
C 2.067 1.133 -1.843
C 1.826 1.184 -3.348
C 1.531 -0.201 -3.909
C 0.343 -0.828 -3.191
C 0.563 -0.887 -1.681
C -0.166 -0.108 1.569
C -0.048 -1.634 1.672
C -1.332 -2.257 2.210
C -2.528 -1.692 1.474
O -2.583 -0.286 1.639
C -1.513 0.383 0.990
C -1.602 1.838 1.404
C -0.962 1.887 2.805
C -0.114 0.606 2.938
H -0.000 1.159 -1.239
H 2.246 2.130 -1.443
H 2.953 0.530 -1.631
H 2.698 1.618 -3.837
H 0.982 1.847 -3.558
H 1.335 -0.143 -4.980
H 2.410 -0.838 -3.778
H 0.154 -1.834 -3.568
H -0.555 -0.238 -3.400
H 1.405 -1.545 -1.450
H -0.322 -1.308 -1.205
H 0.806 -1.875 2.303
H 0.167 -2.061 0.693
H -1.450 -2.051 3.274
H -1.292 -3.341 2.090
H -3.465 -2.079 1.869
H -2.476 -1.938 0.405
H -1.601 0.220 -0.090
H -1.038 2.456 0.708
H -2.641 2.161 1.395
H -0.346 2.775 2.914
H -1.730 1.909 3.575
H 0.911 0.811 3.237
H -0.544 -0.068 3.677

Frequencies (harmonic, cm-1): 46, 58, 77, 106, 113, 151, 184, 193, 225, 237, 253, 264, 286, 311, 317, 348, 360, 376, 401, 438, 447, 461, 496, 516, 561, 595, 619, 706, 723, 774, 805, 807, 839, 844, 862, 868, 872, 894, 909, 914, 917, 943, 946, 963, 1007, 1026, 1046, 1055, 1057, 1071, 1074, 1098, 1104, 1122, 1136, 1155, 1159, 1164, 1178, 1207, 1217, 1237, 1240, 1253, 1268, 1280, 1290, 1301, 1304, 1308, 1322, 1323, 1334, 1346, 1353, 1366, 1367, 1371, 1376, 1384, 1390, 1391, 1394, 1398, 1413, 1479, 1482, 1490, 1491, 1493, 1495, 1500, 1501, 1509, 1512, 1516, 2973, 3016, 3018, 3021, 3028, 3039, 3043, 3048, 3052, 3070, 3073, 3076, 3079, 3081, 3083, 3086, 3094, 3097, 3110, 3114, 3115, 3119, 3126, 3140
Zero-point energy: 234.6 kcal/mol
Entropy at 298.15 K (vibrations below 60 cm^-1 counted as 60): 534.6 J/(mol K)
Rotational constants (GHz): 0.647, 0.298, 0.262